**Calculated binding of pairs of molecules (gas phase, best geometry found, against the relaxed molecules far apart, ±0.004 eV)**

pair: interaction energy (eV), closest contact
- F with CC(C)=O: -0.460, H···O 1.67 Å
- O=CCCCF with CS: -0.174, O···H 2.43 Å
- C[C@@H](CO)CS with S: -0.173, O···H 2.10 Å